# Geometry (calculated, isolated molecules, Å, at the energy minimum)

## O=CC[C@H](CNCc1cnnnc1)/C(=N\O)c1conn1, C11H13N7O3

Rotational constants (GHz): 0.447, 0.244, 0.209

34
O=CC[C@H](CNCc1cnnnc1)/C(=N\O)c1conn1
C -0.016 -3.528 0.669
H 1.376 -2.565 -1.976
H 1.967 1.088 2.886
C 0.489 1.632 0.245
H -1.042 -0.535 -0.244
H -2.419 1.666 -0.005
O 1.921 2.717 -1.075
H -3.494 2.894 -1.893
H -1.455 -0.190 -1.922
H 2.241 -1.091 0.497
C -2.527 2.372 -2.000
C -1.766 2.174 -0.718
C -0.678 -0.066 -1.159
N -1.101 0.653 1.910
N 1.613 2.248 0.202
C -0.449 1.425 -0.917
C 1.626 -1.901 0.866
H -0.777 -4.098 0.152
N 0.160 -3.848 1.957
N -1.124 0.245 3.100
H -0.376 -2.607 -1.794
H -1.593 3.170 -0.300
O -2.146 2.011 -3.087
O 0.179 0.400 3.640
N 0.577 -0.705 -1.534
N 1.785 -2.224 2.148
H 0.034 1.835 -1.801
C 0.928 0.916 2.676
C 0.159 1.099 1.570
H 0.827 -0.442 -2.477
C 0.544 -2.152 -1.404
H 2.769 3.144 -0.932
N 1.053 -3.197 2.677
C 0.712 -2.538 0.041

## Cc1ccc([C@@H]2C=C[C@H](C(F)F)C=C2)cc1, C14H14F2

Rotational constants (GHz): 1.208, 0.241, 0.226

30
Cc1ccc([C@@H]2C=C[C@H](C(F)F)C=C2)cc1
H -4.046 2.095 2.986
H -1.097 -1.327 -2.039
H 1.727 -1.569 1.287
C -2.517 0.070 2.131
H 0.328 1.209 -0.200
C 0.083 -1.499 -0.182
C 1.526 -1.449 0.229
H 2.925 -1.868 -2.622
C 2.542 -1.262 -0.613
H 2.549 1.097 -2.089
C -3.037 2.449 2.783
F 2.921 0.338 -3.892
H 3.555 -1.236 -0.236
F 4.329 0.218 -2.230
C 3.005 0.215 -2.540
C -0.081 -1.313 -1.663
H -3.318 -0.259 2.781
H -0.316 -2.485 0.086
C -0.470 0.884 0.456
C -1.769 -0.873 1.431
H -0.998 2.876 1.035
C -1.217 1.822 1.154
C 2.368 -1.087 -2.092
C 0.928 -1.125 -2.513
C -0.737 -0.479 0.587
H -2.560 2.656 3.742
H -3.106 3.389 2.240
C -2.251 1.431 2.006
H 0.725 -0.993 -3.568
H -1.995 -1.926 1.542

## Cc1ccc([C@@H]2C=C[C@@H](C(F)F)C=C2)cc1, C14H14F2

Rotational constants (GHz): 1.777, 0.204, 0.204

30
Cc1ccc([C@@H]2C=C[C@@H](C(F)F)C=C2)cc1
C -1.923 1.641 1.020
C -4.342 2.313 0.790
H 1.103 0.674 -2.139
C 2.614 0.073 -0.827
C 2.008 -1.669 0.855
H 3.485 -0.150 1.109
H -4.209 0.376 -1.117
H 4.026 -2.313 -0.950
C -3.258 0.529 -0.622
H -5.276 1.780 0.616
C -3.159 1.475 0.394
H -1.825 2.366 1.819
F 4.749 -2.352 0.905
C 0.773 -1.714 0.356
H -4.295 2.587 1.842
C -2.153 -0.226 -1.007
F 5.284 -0.821 -0.555
C 4.269 -1.626 -0.140
H -2.252 -0.958 -1.799
C -0.820 0.890 0.638
H 3.335 0.757 -1.255
H -0.034 -1.538 -1.596
C 3.088 -0.785 0.308
H 0.040 -2.372 0.808
C 0.291 -0.871 -0.790
H -4.375 3.236 0.209
H 0.131 1.032 1.137
C 1.377 0.020 -1.320
H 2.272 -2.298 1.695
C -0.922 -0.054 -0.383

## OCc1ccc(Cc2ccccc2)nc1, C13H13NO

Rotational constants (GHz): 1.299, 0.290, 0.281

28
OCc1ccc(Cc2ccccc2)nc1
O -3.817 -0.208 2.737
C -0.634 0.277 -1.052
H 0.667 1.457 -2.272
C 2.721 1.177 -0.689
H 4.953 -0.597 1.145
C 3.836 0.909 0.101
H -3.065 -0.751 2.982
C 1.847 0.156 -1.054
C 2.107 -1.143 -0.614
C 4.087 -0.386 0.534
H -0.531 2.237 -0.173
H 3.410 -2.425 0.503
C 3.219 -1.413 0.172
C -2.191 1.099 0.578
H 4.507 1.712 0.375
C -2.337 -1.082 -0.357
H 2.532 2.188 -1.028
C -4.063 -0.408 1.352
H 0.555 -0.250 -2.717
C -1.073 1.302 -0.207
H -2.817 -2.051 -0.439
H 1.425 -1.938 -0.889
H -4.420 -1.423 1.157
C 0.614 0.442 -1.878
H -4.870 0.280 1.104
C -2.853 -0.128 0.508
H -2.551 1.869 1.247
N -1.257 -0.901 -1.127

## CC(C)(C)[C@H](F)C[SiH3], C6H15FSi

Rotational constants (GHz): 2.925, 0.935, 0.859

23
CC(C)(C)[C@H](F)C[SiH3]
H -0.371 -2.095 1.081
H -0.312 -0.657 2.110
C -1.611 1.067 0.433
H 3.014 1.049 -1.925
C -0.982 -0.276 0.070
H -1.436 -1.938 -1.252
C 0.389 -0.024 -0.562
F 0.938 -1.263 -0.931
H -1.862 -1.377 1.696
H -1.965 -0.368 -1.864
H 1.113 1.739 0.408
H -2.630 0.912 0.788
H -1.056 1.573 1.223
C 1.419 0.699 0.284
C -1.861 -0.978 -0.965
H -2.857 -1.149 -0.557
H 1.478 0.259 1.281
H 0.240 0.523 -1.498
Si 3.127 0.682 -0.499
H 3.975 1.683 0.181
H -1.657 1.729 -0.433
C -0.866 -1.153 1.314
H 3.773 -0.636 -0.382

## CO/C(CCC(C)=O)=N/Cc1ccco1, C11H15NO3

Rotational constants (GHz): 0.702, 0.521, 0.364

30
CO/C(CCC(C)=O)=N/Cc1ccco1
H 1.271 3.626 0.367
H -1.795 -0.187 3.341
O 1.212 2.360 -1.275
H -3.315 -2.253 -1.698
H 2.764 0.036 2.028
C -1.074 -0.668 2.707
H -1.267 0.910 -1.656
O 0.047 0.051 2.430
H -3.198 -1.079 -0.360
C -0.785 0.071 -1.149
C 1.737 3.506 -0.609
C 0.832 -0.727 1.630
C -1.021 -1.883 2.110
C 1.373 1.185 -0.631
C -2.945 -1.276 -1.402
C -1.451 -1.215 -1.582
H 1.133 -0.886 -1.106
H -1.004 0.198 -0.084
C 0.226 -1.921 1.405
H 2.811 3.408 -0.470
H 2.612 -0.879 0.537
C 2.118 -0.135 1.168
O -0.818 -2.148 -2.028
H -1.767 -2.656 2.167
N 1.974 1.149 0.486
H -3.422 -0.502 -2.004
H 0.607 -2.719 0.792
H 1.507 4.347 -1.255
C 0.720 0.075 -1.398
H 0.920 0.212 -2.459